Bond strengths (calculated, isolated molecules, 298.15 K, from a machine-learned potential, ±0.4 kcal/mol)

CCC1CC(N)CO1:

bond  radicals formed                          bond dissociation enthalpy (kcal/mol)
C-H   [CH2]CC1CC(N)CO1 + hydrogen atom, [H]    101.7
C-H   C[CH]C1CC(N)CO1 + hydrogen atom, [H]     100.0
N-H   CCC1CC([NH])CO1 + hydrogen atom, [H]     99.8
C-H   CCC1[CH]C(N)CO1 + hydrogen atom, [H]     98.9
C-H   CCC1CC(N)[CH]O1 + hydrogen atom, [H]     93.7
C-H   CC[C]1CC(N)CO1 + hydrogen atom, [H]      93.0
C-H   CCC1C[C](N)CO1 + hydrogen atom, [H]      92.1
C-C   methyl radical, [CH3] + [CH2]C1CC(N)CO1  91.0
C-C   ethyl radical, [CH2]C + NC1C[CH]OC1      85.0
C-N   CCC1C[CH]CO1 + amino radical, [NH2]      84.7

FC(F)N1CC1:

bond  radicals formed                     bond dissociation enthalpy (kcal/mol)
C-F   fluorine atom, [F] + F[CH]N1CC1     121.0
C-H   FC(F)N1[CH]C1 + hydrogen atom, [H]  106.3
C-H   F[C](F)N1CC1 + hydrogen atom, [H]   100.7
C-N   F[CH]F + C1C[N]1                    90.0

[C-]#[N+]CC(N)=O:

bond  radicals formed                           bond dissociation enthalpy (kcal/mol)
N-H   [C-]#[N+]CC([NH])=O + hydrogen atom, [H]  115.9
C-N   [C-]#[N+]C[C]=O + amino radical, [NH2]    102.8
C-H   [C-]#[N+][CH]C(N)=O + hydrogen atom, [H]  90.9
C-C   [C-]#[N+][CH2] + N[C]=O                   80.8

CN(C=O)CCl:

bond  radicals formed                      bond dissociation enthalpy (kcal/mol)
C-H   CN([CH]Cl)C=O + hydrogen atom, [H]   97.0
C-N   methyl radical, [CH3] + O=C[N]CCl    96.5
C-H   [CH2]N(C=O)CCl + hydrogen atom, [H]  95.5
C-H   CN([C]=O)CCl + hydrogen atom, [H]    94.9
C-N   C[N]CCl + formyl radical, [CH]=O     94.4
C-N   C[N]C=O + [CH2]Cl                    92.8
C-Cl  [CH2]N(C)C=O + chlorine atom, [Cl]   78.2